## Reaction enthalpies from bond strengths (computed, isolated molecules, 298.15 K, bond dissociation enthalpies in kJ/mol, from a machine-learned potential, ±3 kJ/mol)

NC(=O)c1ccc2ccc(O)cc2n1 + hydrogen chloride (Cl) → NC(=O)c1ccc2ccc(O)c(Cl)c2n1 + hydrogen ([H][H]): ΔH 61 kJ/mol
  broken: C-H in NC(=O)c1ccc2ccc(O)cc2n1 484, Cl-H in hydrogen chloride (Cl) 431
  formed: C-Cl in NC(=O)c1ccc2ccc(O)c(Cl)c2n1 419, H-H in hydrogen ([H][H]) 435